**Conformers, computed (gas phase, atoms numbered as in the SMILES, hydrogens last, ±0.4 kJ/mol)**

**CCN(C)[C@]1([Si](C)(C)CS(N)(=O)=O)CC[C@]2(C)CC[C@H](OC)[C@@H]2C1**

| conformer | shape | ΔE (kJ/mol) |
| --- | --- | --- |
| 1 | C1-C2-N3-C4 89°; C2-N3-C5-Si6 -175°; N3-C5-Si6-C7 -152°; C5-Si6-C9-S10 -46°; Si6-C9-S10-N11 83°; N3 on C5 equatorial; Si6 on C5 axial; C17 on C16 equatorial; C18 on C16 axial; C20 on C23 equatorial; hydrogen bond N11-H···N3 1.96 Å | 0.00 |
| 2 | C1-C2-N3-C4 -76°; C2-N3-C5-Si6 -86°; N3-C5-Si6-C7 49°; C5-Si6-C9-S10 155°; Si6-C9-S10-N11 -74°; N3 on C5 equatorial; Si6 on C5 axial; C17 on C16 equatorial; C18 on C16 axial; C20 on C23 equatorial | 6.26 |
| 3 | C1-C2-N3-C4 -64°; C2-N3-C5-Si6 147°; N3-C5-Si6-C7 39°; C5-Si6-C9-S10 81°; Si6-C9-S10-N11 -58°; N3 on C5 equatorial; Si6 on C5 axial; C17 on C16 equatorial; C18 on C16 axial; C20 on C23 equatorial; hydrogen bond N11-H···N3 2.02 Å | 6.77 |
| 4 | C1-C2-N3-C4 -82°; C2-N3-C5-Si6 53°; N3-C5-Si6-C7 -65°; C5-Si6-C9-S10 159°; Si6-C9-S10-N11 -76° | 9.95 |
| 5 | C1-C2-N3-C4 -49°; C2-N3-C5-Si6 92°; N3-C5-Si6-C7 -164°; C5-Si6-C9-S10 -89°; Si6-C9-S10-N11 168°; N3 on C5 equatorial; Si6 on C5 axial; C17 on C16 equatorial; C18 on C16 axial; C20 on C23 equatorial | 10.74 |

**CCN(C)[C@]1([Si](C)(C)CS(N)(=O)=O)CC[C@]2(C)CC[C@@H](OC)[C@H]2C1**

| conformer | shape | ΔE (kJ/mol) |
| --- | --- | --- |
| 1 | C1-C2-N3-C4 -69°; C2-N3-C5-Si6 52°; N3-C5-Si6-C7 166°; C5-Si6-C9-S10 162°; Si6-C9-S10-N11 -74°; N3 on C5 axial; Si6 on C5 equatorial; C17 on C16 axial; C18 on C16 equatorial; C20 on C23 equatorial | 0.00 |
| 2 | C1-C2-N3-C4 -80°; C2-N3-C5-Si6 51°; N3-C5-Si6-C7 -66°; C5-Si6-C9-S10 161°; Si6-C9-S10-N11 -76°; N3 on C5 axial; Si6 on C5 equatorial; C17 on C16 axial; C18 on C16 equatorial; C20 on C23 equatorial | 0.46 |
| 3 | C1-C2-N3-C4 80°; C2-N3-C5-Si6 -50°; N3-C5-Si6-C7 -53°; C5-Si6-C9-S10 111°; Si6-C9-S10-N11 -176°; N3 on C5 axial; Si6 on C5 equatorial; C17 on C16 axial; C18 on C16 equatorial; C20 on C23 equatorial | 3.22 |
| 4 | C1-C2-N3-C4 -80°; C2-N3-C5-Si6 50°; N3-C5-Si6-C7 -80°; C5-Si6-C9-S10 85°; Si6-C9-S10-N11 73°; N3 on C5 axial; Si6 on C5 equatorial; C17 on C16 axial; C18 on C16 equatorial; C20 on C23 equatorial | 3.31 |
| 5 | C1-C2-N3-C4 67°; C2-N3-C5-Si6 85°; N3-C5-Si6-C7 -175°; C5-Si6-C9-S10 -60°; Si6-C9-S10-N11 -165°; N3 on C5 axial; Si6 on C5 equatorial; C17 on C16 axial; C18 on C16 equatorial; C20 on C23 equatorial | 7.56 |

**CCN(C)[C@]1([Si](C)(C)CS(N)(=O)=O)CC[C@]2(C)CC[C@@H](OC)[C@@H]2C1**

| conformer | shape | ΔE (kJ/mol) |
| --- | --- | --- |
| 1 | C1-C2-N3-C4 -82°; C2-N3-C5-Si6 -74°; N3-C5-Si6-C7 57°; C5-Si6-C9-S10 69°; Si6-C9-S10-N11 -74°; hydrogen bond N11-H···N3 1.96 Å | 0.00 |
| 2 | C1-C2-N3-C4 -70°; C2-N3-C5-Si6 -65°; N3-C5-Si6-C7 -142°; C5-Si6-C9-S10 138°; Si6-C9-S10-N11 176°; N3 on C5 equatorial; Si6 on C5 axial; C17 on C16 equatorial; C18 on C16 axial; C20 on C23 equatorial | 8.85 |
| 3 | C1-C2-N3-C4 -77°; C2-N3-C5-Si6 73°; N3-C5-Si6-C7 -168°; C5-Si6-C9-S10 -152°; Si6-C9-S10-N11 -50°; N3 on C5 axial; Si6 on C5 equatorial; C17 on C16 axial; C18 on C16 equatorial; C20 on C23 axial | 10.29 |
| 4 | C1-C2-N3-C4 69°; C2-N3-C5-Si6 -156°; N3-C5-Si6-C7 -94°; C5-Si6-C9-S10 -145°; Si6-C9-S10-N11 -174°; N3 on C5 equatorial; Si6 on C5 axial; C17 on C16 equatorial; C18 on C16 axial; C20 on C23 equatorial | 13.31 |
| 5 | C1-C2-N3-C4 90°; C2-N3-C5-Si6 -73°; N3-C5-Si6-C7 42°; C5-Si6-C9-S10 -162°; Si6-C9-S10-N11 75° | 19.40 |

**C=C[C@H](CF)OC#N**

| conformer | shape | ΔE (kJ/mol) |
| --- | --- | --- |
| 1 | C1-C2-C3-C4 -119°; C2-C3-C4-F5 176°; C2-C3-O6-C7 61° | 0.00 |
| 2 | C1-C2-C3-C4 -120°; C2-C3-C4-F5 -51°; C2-C3-O6-C7 -173° | 1.03 |
| 3 | C1-C2-C3-C4 -132°; C2-C3-C4-F5 65°; C2-C3-O6-C7 -66° | 1.48 |
| 4 | C1-C2-C3-C4 7°; C2-C3-C4-F5 175°; C2-C3-O6-C7 64° | 3.77 |
| 5 | C1-C2-C3-C4 123°; C2-C3-C4-F5 -54°; C2-C3-O6-C7 -170° | 4.00 |

**C=CCC(CC(=O)OC)(OC)OC**

| conformer | shape | ΔE (kJ/mol) |
| --- | --- | --- |
| 1 | C1-C2-C3-C4 -121°; C2-C3-C4-C5 -60°; C3-C4-C5-C6 -63°; C4-C5-C6-O7 -91°; C5-C6-O8-C9 -178° | 0.00 |
| 2 | C1-C2-C3-C4 -124°; C2-C3-C4-C5 65°; C3-C4-C5-C6 -66°; C4-C5-C6-O7 -57°; C5-C6-O8-C9 -179° | 3.03 |
| 3 | C1-C2-C3-C4 -132°; C2-C3-C4-C5 -161°; C3-C4-C5-C6 68°; C4-C5-C6-O7 -76°; C5-C6-O8-C9 -179° | 6.95 |
| 4 | C1-C2-C3-C4 121°; C2-C3-C4-C5 -56°; C3-C4-C5-C6 -145°; C4-C5-C6-O7 -82°; C5-C6-O8-C9 -177° | 6.97 |
| 5 | C1-C2-C3-C4 -112°; C2-C3-C4-C5 -54°; C3-C4-C5-C6 -146°; C4-C5-C6-O7 -82°; C5-C6-O8-C9 -178° | 13.02 |

**FC(F)[C@]12CCCC[C@@H]1[C@H](S)CCNC2**

| conformer | shape | ΔE (kJ/mol) |
| --- | --- | --- |
| 1 | F1-C2-C4-C5 59°; C9-C10-S11-H27 60°; C2 on C4 axial; C15 on C4 equatorial; C10 on C9 equatorial | 0.00 |
| 2 | F1-C2-C4-C5 -58°; C9-C10-S11-H27 -175°; C2 on C4 axial; C15 on C4 equatorial; C10 on C9 equatorial | 0.75 |
| 3 | F1-C2-C4-C5 -171°; C9-C10-S11-H27 175°; C2 on C4 axial; C15 on C4 equatorial; C10 on C9 equatorial | 8.03 |
| 4 | F1-C2-C4-C5 -61°; C9-C10-S11-H27 96° | 11.55 |
| 5 | F1-C2-C4-C5 -54°; C9-C10-S11-H27 79°; C2 on C4 axial; C15 on C4 equatorial; C10 on C9 equatorial | 14.36 |